Conformers (computed, isolated molecules, atoms numbered as in the SMILES, hydrogens last, from a machine-learned potential, ±0.004 eV)

**O=C(N[C@H]1CO[C@@H](F)S1)[C@H]1CNCN1CCCc1ccccc1**

conformer: shape | relative energy (eV)
1: O1-C2-N3-C4 2°; C2-N3-C4-C5 79°; O1-C2-C10-C11 70°; C13-N14-C15-C16 78°; N14-C15-C16-C17 -175°; hydrogen bond N3-H···N14 2.15 Å | 0.000
2: O1-C2-N3-C4 -12°; C2-N3-C4-C5 169°; O1-C2-C10-C11 70°; C13-N14-C15-C16 69°; N14-C15-C16-C17 57° | 0.018
3: O1-C2-N3-C4 10°; C2-N3-C4-C5 -56°; O1-C2-C10-C11 65°; C13-N14-C15-C16 81°; N14-C15-C16-C17 65°; hydrogen bond N3-H···N14 2.10 Å | 0.104
4: O1-C2-N3-C4 -5°; C2-N3-C4-C5 129°; O1-C2-C10-C11 70°; C13-N14-C15-C16 -91°; N14-C15-C16-C17 56°; hydrogen bond N3-H···N14 2.12 Å | 0.105
5: O1-C2-N3-C4 -9°; C2-N3-C4-C5 169°; O1-C2-C10-C11 41°; C13-N14-C15-C16 149°; N14-C15-C16-C17 70°; hydrogen bond N3-H···N14 2.16 Å | 0.116

**O=C(N[C@H]1CO[C@@H](F)S1)[C@@H]1CNCN1CCCc1ccccc1**

1: O1-C2-N3-C4 -1°; C2-N3-C4-C5 80°; O1-C2-C10-C11 -76°; C13-N14-C15-C16 -169°; N14-C15-C16-C17 -180° | 0.000
2: O1-C2-N3-C4 -5°; C2-N3-C4-C5 108°; O1-C2-C10-C11 -76°; C13-N14-C15-C16 -64°; N14-C15-C16-C17 -58°; hydrogen bond N3-H···N14 2.15 Å | 0.006
3: O1-C2-N3-C4 -10°; C2-N3-C4-C5 148°; O1-C2-C10-C11 -74°; C13-N14-C15-C16 -171°; N14-C15-C16-C17 -173°; hydrogen bond N3-H···N14 2.16 Å | 0.029
4: O1-C2-N3-C4 -10°; C2-N3-C4-C5 137°; O1-C2-C10-C11 -78°; C13-N14-C15-C16 -68°; N14-C15-C16-C17 -177°; hydrogen bond N3-H···N14 2.11 Å | 0.031
5: O1-C2-N3-C4 -9°; C2-N3-C4-C5 133°; O1-C2-C10-C11 -77°; C13-N14-C15-C16 -112°; N14-C15-C16-C17 62°; hydrogen bond N3-H···N14 2.14 Å | 0.056

**C[C@]12C[C@H](C(N)=O)[C@H]1[C@@H](CCO)CCN2C(N)=O**

1: C3-C4-C5-N6 13°; C4-C5-N6-H25 175°; C8-C9-C10-C11 99°; C9-C10-C11-O12 -57°; C10-C11-O12-H33 -52°; hydrogen bond O12-H···O7 1.81 Å | 0.000
2: C3-C4-C5-N6 96°; C4-C5-N6-H25 -168°; C8-C9-C10-C11 -68°; C9-C10-C11-O12 -61°; C10-C11-O12-H33 -67° | 0.066
3: C3-C4-C5-N6 125°; C4-C5-N6-H25 176°; C8-C9-C10-C11 -63°; C9-C10-C11-O12 -178°; C10-C11-O12-H33 -174° | 0.075
4: C3-C4-C5-N6 98°; C4-C5-N6-H25 -170°; C8-C9-C10-C11 -162°; C9-C10-C11-O12 -68°; C10-C11-O12-H33 -175° | 0.096
5: C3-C4-C5-N6 120°; C4-C5-N6-H25 -4°; C8-C9-C10-C11 -164°; C9-C10-C11-O12 -70°; C10-C11-O12-H33 -176° | 0.123